Calculated reaction energies (gas phase, 298.15 K, ±0.4 to 0.7 kcal/mol):

| reaction | type | reaction enthalpy (kcal/mol) |
| --- | --- | --- |
| O=[N+]([O-])CC1CCCC1 + C → CC1CCCC1 + C[N+](=O)[O-] | exchange of groups with methane | 5.2 |
| O=[N+]([O-])CC1CCCC1 + ClCl → O=[N+]([O-])C(Cl)C1CCCC1 + Cl | chlorination of a saturated carbon | -25.9 |
| O=[N+]([O-])CC1CCCC1 + ClCl → O=[N+]([O-])CC1CCC(Cl)C1 + Cl | chlorination of a saturated carbon | -31.8 |
| O=[N+]([O-])CC1CCCC1 + 3 [H][H] → NCC1CCCC1 + 2 O | reduction of the nitro group with hydrogen | -101.7 |
| COC(=O)CCC(C)S + O → CC(S)CCC(=O)O + CO | hydrolysis of the C(=O)-O bond | 4.9 |
| COC(=O)CCC(C)S + C → CCCC(=O)OC + CCS | exchange of groups with methane | 5.6 |
| COC(=O)CCC(C)S + ClCl → COC(=O)CCC(C)(S)Cl + Cl | chlorination of a saturated carbon | -29.2 |
| COC(=O)CCC(C)S + ClCl → COC(=O)C(Cl)CC(C)S + Cl | chlorination of a saturated carbon | -25.4 |
| COC(=O)CCC(C)S + C → CCC(C)S + COC(C)=O | exchange of groups with methane | 3.6 |
| C=Cc1cscc1OC + Cl → COc1cscc1CCCl | addition of hydrogen chloride to the C=C bond | -13.6 |
| C=Cc1cscc1OC + [H][H] → CCc1cscc1OC | hydrogenation of the C=C bond | -28.6 |
| C=Cc1cscc1OC + Cl → COc1cscc1C(C)Cl | addition of hydrogen chloride to the C=C bond | -14.6 |
| C=Cc1cscc1OC + C=CC=C → COc1cscc1C1CC=CCC1 | Diels-Alder reaction with 1,3-butadiene | -38.0 |
| C=Cc1cscc1OC + O[N+](=O)[O-] → C=Cc1csc([N+](=O)[O-])c1OC + O | nitration of the aromatic ring with nitric acid | -21.8 |
| C=Cc1cscc1OC + O → COc1cscc1C(C)O | addition of water to the C=C bond | -10.1 |
| C=Cc1cscc1OC + ClCl → C=Cc1csc(Cl)c1OC + Cl | chlorination of the aromatic ring | -22.4 |
| C=Cc1cscc1OC + O[N+](=O)[O-] → C=Cc1c(OC)csc1[N+](=O)[O-] + O | nitration of the aromatic ring with nitric acid | -24.9 |
| C1CCC2NC2NC1 + ClCl → ClC1CCCNC2NC12 + Cl | chlorination of a saturated carbon | -31.2 |
| C1CCC2NC2NC1 + ClCl → ClC1CCCC2NC2N1 + Cl | chlorination of a saturated carbon | -31.8 |
| C=CCCC(=N)O + ClCl → C=CC(Cl)CC(=N)O + Cl | chlorination of a saturated carbon | -29.8 |
| C=CCCC(=N)O + ClCl → C=CCC(Cl)C(=N)O + Cl | chlorination of a saturated carbon | -28.7 |
| C=CCCC(=N)O + Br → CC(Br)CCC(=N)O | addition of hydrogen bromide to the C=C bond | -19.5 |
| C=CCCC(=N)O + [H][H] → C=CCCC(N)O | hydrogenation of the C=N bond | -12.9 |
| C=CCCC(=N)O + C=CC=C → N=C(O)CCC1CC=CCC1 | Diels-Alder reaction with 1,3-butadiene | -39.8 |
| C=CCCC(=N)O + Br → N=C(O)CCCCBr | addition of hydrogen bromide to the C=C bond | -17.4 |
| C=CCCC(=N)O + Cl → CC(Cl)CCC(=N)O | addition of hydrogen chloride to the C=C bond | -18.1 |
| C=CCCC(=N)O + C → C=CC + CCC(=N)O | exchange of groups with methane | 2.4 |
| CC(C)(C)C=CCBr + Br → CC(C)(C)CC(Br)CBr | addition of hydrogen bromide to the C=C bond | -15.3 |
| CC(C)(C)C=CCBr + O → CC(C)(C)CC(O)CBr | addition of water to the C=C bond | -9.9 |
| CC(C)(C)C=CCBr + BrBr → CC(C)(C)C(Br)C(Br)CBr | addition of bromine to the C=C bond | -25.4 |
| CC(C)(C)C=CCBr + Cl → CC(C)(C)CC(Cl)CBr | addition of hydrogen chloride to the C=C bond | -13.3 |
| CC(C)(C)C=CCBr + [H][H] → CC(C)(C)CCCBr | hydrogenation of the C=C bond | -27.9 |
| CC(C)(C)C=CCBr + Cl → CC(C)(C)C=CCCl + Br | exchange of bromine for chlorine | 2.7 |
| CC(C)(C)C=CCBr + C=CC=C → CC(C)(C)C1CC=CCC1CBr | Diels-Alder reaction with 1,3-butadiene | -34.0 |
| CC(C)(C)C=CCBr + O → CC(C)(C)C(O)CCBr | addition of water to the C=C bond | -10.1 |
| CC#CCC(=O)Br + [H][H] → CC=CCC(=O)Br | hydrogenation of the C#C bond to C=C | -40.7 |
| CC#CCC(=O)Br + C → CC#CCC + O=CBr | exchange of groups with methane | 8.9 |
| CC#CCC(=O)Br + C → C#CCC(=O)Br + CC | exchange of groups with methane | 7.8 |
| CC#CCC(=O)Br + ClCl → O=C(Br)CC#CCCl + Cl | chlorination of a saturated carbon | -23.3 |
| CC#CCC(=O)Br + Cl → CC#CCC(=O)Cl + Br | exchange of bromine for chlorine | 1.0 |
| CC#CCC(=O)Br + ClCl → CC#CC(Cl)C(=O)Br + Cl | chlorination of a saturated carbon | -22.1 |
| CSC(=O)C[SiH3] + ClCl → O=C(C[SiH3])SCCl + Cl | chlorination of a saturated carbon | -23.5 |
| CSC(=O)C[SiH3] + OO → CS(=O)C(=O)C[SiH3] + O | oxidation of the sulfur atom with hydrogen peroxide | -42.2 |
| CSC(=O)C[SiH3] + C → CSC(C)=O + C[SiH3] | exchange of groups with methane | 1.6 |
| CSC(=O)C[SiH3] + C → CC[SiH3] + CSC=O | exchange of groups with methane | 12.0 |
| CSC(=O)C[SiH3] + ClCl → CSC(=O)C([SiH3])Cl + Cl | chlorination of a saturated carbon | -24.2 |
| C#CCC=CCO + C=CC=C → C#CCC1CC=CCC1CO | Diels-Alder reaction with 1,3-butadiene | -40.9 |
| C#CCC=CCO + ClCl → C#CCC=CC(O)Cl + Cl | chlorination of a saturated carbon | -33.3 |
| C#CCC=CCO + [H][H] → C#CCCCCO | hydrogenation of the C=C bond | -29.5 |
| C#CCC=CCO + [H][H] → C=CCC=CCO | hydrogenation of the C#C bond to C=C | -40.4 |
| C#CCC=CCO → C#CCC=CC=O + [H][H] | loss of hydrogen from the alcohol | 13.9 |
| C#CCC=CCO + Br → C#CCC(Br)CCO | addition of hydrogen bromide to the C=C bond | -18.5 |
| C#CCC=CCO + Cl → C#CCC(Cl)CCO | addition of hydrogen chloride to the C=C bond | -16.7 |
| C#CCC=CCO + Cl → C#CCCC(Cl)CO | addition of hydrogen chloride to the C=C bond | -18.1 |
| NC=CS + [H][H] → NCCS | hydrogenation of the C=C bond | -21.8 |
| NC=CS + Cl → NCC(S)Cl | addition of hydrogen chloride to the C=C bond | -7.3 |
| NC=CS + Br → NCC(S)Br | addition of hydrogen bromide to the C=C bond | -9.4 |
| NC=CS + Cl → NC(Cl)CS | addition of hydrogen chloride to the C=C bond | -12.7 |
| NC=CS + C=CC=C → NC1CC=CCC1S | Diels-Alder reaction with 1,3-butadiene | -35.1 |
| NC=CS + BrBr → NC(Br)C(S)Br | addition of bromine to the C=C bond | -24.3 |
| NC=CS + Br → NC(Br)CS | addition of hydrogen bromide to the C=C bond | -16.2 |
| NC=CS + O → NCC(O)S | addition of water to the C=C bond | -5.8 |
| CC(N)CS(C)(=O)=O + ClCl → CC(N)(Cl)CS(C)(=O)=O + Cl | chlorination of a saturated carbon | -35.0 |
| CC(N)CS(C)(=O)=O + ClCl → CC(N)C(Cl)S(C)(=O)=O + Cl | chlorination of a saturated carbon | -26.4 |
| CC(N)CS(C)(=O)=O + C → CC + CS(=O)(=O)CCN | exchange of groups with methane | 6.2 |
| NCCCCC(F)(F)F + C → CCCCCN + FC(F)F | exchange of groups with methane | 10.5 |
| NCCCCC(F)(F)F + C → CCCCC(F)(F)F + CN | exchange of groups with methane | 4.3 |
| NCCCCC(F)(F)F + ClCl → NC(Cl)CCCC(F)(F)F + Cl | chlorination of a saturated carbon | -36.2 |
| NCCCCC(F)(F)F + ClCl → NCC(Cl)CCC(F)(F)F + Cl | chlorination of a saturated carbon | -32.3 |